Conformers of CSC[P@@](C)c1ncc(S(N)(=O)=O)cc1C(C)=O, computed (isolated molecules, atoms numbered as in the SMILES, hydrogens last, ±0.004 eV)

conformer: shape, energy above the lowest (eV)
1: C1-S2-C3-P4 174°; S2-C3-P4-C5 -74°; C3-P4-C6-N7 -131°; C8-C9-S10-N11 94°; C9-S10-N11-H28 -111°, 0.000
2: C1-S2-C3-P4 -160°; S2-C3-P4-C5 -53°; C3-P4-C6-N7 -121°; C8-C9-S10-N11 98°; C9-S10-N11-H28 -112°, 0.132
3: C1-S2-C3-P4 75°; S2-C3-P4-C5 74°; C3-P4-C6-N7 12°; C8-C9-S10-N11 102°; C9-S10-N11-H28 121°, 0.144